Bonds broken and formed, calculated (isolated molecules, 298.15 K, bond dissociation enthalpies in kJ/mol, machine-learned potential, ±2 kJ/mol)

COc1ccc2ccc(C=O)nc2c1 + C (methane) → CC (ethane) + O=Cc1ccc2ccc(O)cc2n1
Broken: C-O in COc1ccc2ccc(C=O)nc2c1 279.8, C-H in C (methane) 438.0
Formed: C-C in CC (ethane) 376.5, O-H in O=Cc1ccc2ccc(O)cc2n1 370.9
ΔH = 717.8 - 747.4 = -29.6 kJ/mol

COC(=O)CNC(=O)CSC + Cl (hydrogen chloride) → COC(=O)CNCl + CSCC=O
Broken: N-C in COC(=O)CNC(=O)CSC 415.0, Cl-H in Cl (hydrogen chloride) 431.1
Formed: N-Cl in COC(=O)CNCl 247.3, C-H in CSCC=O 376.7
ΔH = 846.1 - 624.0 = 222.1 kJ/mol